Calculated torsional energies (gas phase, the rest relaxed at each angle, atoms numbered as in the SMILES, hydrogens last, machine-learned potential, ±0.1 kcal/mol):

**C/N=C/CC(F)(F)F**

N2-C3-C4-C5 angle (degrees): relative energy (kcal/mol)
-150: 0.4
-120: 0.0
-90: 0.9
-60: 2.7
-30: 2.7
0: 2.2
30: 2.7
60: 2.7
90: 0.9
120: 0.0
150: 0.4
180: 1.0

**O=c1cc(CF)[nH]c(=O)[nH]1**

C3-C4-C5-F6 angle (degrees): relative energy (kcal/mol)
-150: 0.0
-120: 0.5
-90: 2.0
-60: 3.3
-30: 2.3
0: 1.5
30: 2.3
60: 3.3
90: 2.0
120: 0.5
150: 0.0
180: 0.6